**Computed reaction thermochemistry (isolated molecules, 298.15 K, ±0.9 kcal/mol)**

reaction	type	ΔH (kcal/mol)	Gibbs energy of reaction (kcal/mol)	log10 K
Fc1nc(N=Cc2ccccc2)[nH]c1F + hydrogen, [H][H] = Fc1nc(NCc2ccccc2)[nH]c1F	hydrogenation of the C=N bond	-16.4	-7.5	5.5
Fc1nc(N=Cc2ccccc2)[nH]c1F + nitric acid, O[N+](=O)[O-] = O=[N+]([O-])c1ccccc1C=Nc1nc(F)c(F)[nH]1 + water, O	nitration of the aromatic ring with nitric acid	-24.7	-22.9	16.8
Fc1nc(N=Cc2ccccc2)[nH]c1F + chlorine, ClCl = Fc1nc(N=Cc2ccc(Cl)cc2)[nH]c1F + hydrogen chloride, Cl	chlorination of the aromatic ring	-29.3	-28.5	20.9
Fc1nc(N=Cc2ccccc2)[nH]c1F + methane, C = C=Nc1nc(F)c(F)[nH]1 + toluene, Cc1ccccc1	exchange of groups with methane	11.9	8.9	-6.5